Isomers, computed (gas phase, 298.15 K, ±0.18 kcal/mol):

**C8H11NO2**

| isomer | enthalpy above the lowest of these (kcal/mol) |
| --- | --- |
| C#CCN(C)/C=C\C(=O)OC | 5.5 |
| C#CCN(C)/C=C/C(=O)OC | 0.0 |

**C5H8O**

| isomer | enthalpy above the lowest of these (kcal/mol) |
| --- | --- |
| C=CC/C=C/O | 1.0 |
| C=CC/C=C\O | 0.0 |